Geometry, calculated (gas phase, Å, at the energy minimum):

49
C17H27NO4
O 1.052 1.716 2.449
H -0.703 -4.226 -0.340
O 0.112 3.206 3.827
H -1.244 1.267 -1.744
H -3.553 -0.688 -3.959
C -0.365 0.633 -1.655
C 1.795 1.471 1.248
H 0.740 -1.147 1.947
C -2.085 -1.140 -2.425
O 0.457 -2.893 -1.397
H 2.870 0.067 2.419
H 2.103 -4.960 -1.318
C 1.487 -1.063 1.157
H -0.795 0.356 1.757
H 0.598 -5.387 -2.139
H 2.555 2.251 1.172
H 0.433 1.065 -2.257
H -2.401 0.610 -3.664
H -2.557 1.933 1.253
C 1.046 -5.176 -1.170
H -1.899 -0.824 -4.556
O 1.010 1.629 0.101
H 2.057 -1.992 1.142
H 1.118 4.210 0.877
C 0.355 -4.002 -0.521
C 2.440 0.105 1.420
C -0.209 4.541 3.863
H -0.956 -1.990 -0.221
H -1.133 2.630 0.903
C -0.639 -0.843 -2.055
H 0.026 6.179 2.464
H -2.739 -0.811 -1.612
C -1.104 0.598 0.738
C 0.106 0.550 -0.204
H 0.955 -6.061 -0.542
H -0.009 -1.110 -2.907
H -2.207 -2.223 -2.512
H 0.812 -3.772 0.446
C 0.746 4.122 1.881
H 3.260 0.050 0.702
C 0.159 5.141 2.710
C -2.511 -0.473 -3.725
H -1.813 -0.167 0.418
H 1.673 -0.656 -0.909
N -1.768 1.893 0.623
C 0.683 2.989 2.628
H -0.680 4.880 4.765
C 0.853 -0.779 -0.189
C -0.129 -1.711 -0.885

Structure: CCO[C@@H]1[C@@H](CC)C[C@]2(CN)O[C@@H](Oc3ccco3)CC[C@@H]12

49
C17H27NO4
C -1.068 3.068 2.763
H 1.153 -1.477 1.405
O -1.170 -2.705 -1.662
H -0.526 2.233 -0.475
H 1.951 1.957 0.162
H 1.922 -0.007 -1.138
H -1.928 0.596 -3.416
C 0.869 -2.493 -0.477
H 4.476 0.202 1.952
H 3.890 2.928 0.677
C -0.184 0.111 -0.620
H 0.508 3.552 1.377
H 0.015 0.629 2.065
H 0.222 1.086 -2.458
H -1.711 1.266 0.394
C -4.324 -3.496 -2.664
H 3.985 0.437 0.275
C 0.269 1.430 1.362
H -1.875 3.123 2.032
C -4.713 -2.890 -1.522
H -1.098 -2.880 0.372
H 4.382 2.652 2.350
C -0.632 -2.275 -0.408
H -1.034 4.018 3.294
H 1.062 2.753 2.838
H -3.422 -1.872 0.044
C -2.504 -2.818 -1.688
O -2.957 -3.461 -2.780
C 1.612 1.085 0.738
H -4.845 -3.978 -3.469
N -1.784 0.535 -2.417
H 2.621 -1.644 0.465
H -0.008 -0.656 -2.617
C 0.264 2.761 2.093
O -0.993 -0.966 -0.097
H -1.325 2.290 3.483
H 1.094 -3.509 -0.158
H 1.195 -2.395 -1.513
C -0.654 1.347 0.153
C 4.447 2.263 1.336
O 2.559 0.777 1.737
C -0.388 0.244 -2.122
C 1.311 -0.078 -0.233
C 3.903 0.849 1.287
H -5.725 -2.770 -1.179
H 5.492 2.277 1.023
C -3.516 -2.430 -0.869
C 1.552 -1.448 0.390
H -2.368 -0.223 -2.082

Structure: CCO[C@@H]1[C@@H](CC)C[C@]2(CN)O[C@@H](Oc3ccco3)CC[C@H]12

26
C8H14O3S
S -1.964 -2.854 -0.286
C -0.597 -3.924 -0.767
H -1.314 0.991 -2.623
H -1.703 2.317 -1.519
O 0.992 -1.185 -0.102
C 1.581 1.713 0.968
H 0.208 -3.351 -1.219
C -0.147 -0.881 0.162
H 1.671 0.613 2.879
H -0.558 -2.387 1.608
H -0.189 2.772 0.463
C 0.626 2.260 -0.052
H -0.351 2.475 -2.649
H -1.000 -4.625 -1.494
C 0.050 1.200 -0.975
O -0.732 0.272 -0.185
O 1.850 2.575 2.077
H 0.087 1.493 2.566
H 1.143 3.002 -0.666
H 0.851 0.636 -1.449
H 2.456 1.202 0.584
C 1.131 1.360 2.312
C -1.105 -1.781 0.890
H -0.222 -4.475 0.092
C -0.889 1.780 -2.006
H -1.875 -1.200 1.392

Structure: CSCC(=O)O[C@@H](C)C[C@@H]1CO1

29
C9H19P
C 0.428 0.177 -0.152
C -1.856 -1.587 1.328
H 0.888 -1.714 0.800
H -0.701 -2.546 -0.792
H 0.729 -1.033 -1.915
H -0.514 0.187 -2.077
C 1.551 2.076 -1.921
H -2.729 -1.480 1.977
H -0.477 -1.192 2.910
H 2.351 1.733 1.741
H 0.648 2.635 -1.665
H -1.647 -1.856 -2.083
P 2.062 0.950 -0.559
H 1.361 -0.320 1.734
H -1.052 0.250 2.104
C -0.106 -0.557 -1.390
H -3.171 -1.755 -0.344
H -0.259 0.995 0.095
H 1.238 2.793 0.852
H 2.358 2.784 -2.113
C 2.157 2.208 0.780
C -0.713 -0.775 1.928
C 0.567 -0.711 1.093
H 2.987 2.882 0.573
C -2.244 -1.229 -0.105
H 1.376 1.514 -2.836
C -1.175 -1.620 -1.127
H -1.587 -2.647 1.348
H -2.469 -0.161 -0.183

Structure: CP(C)C1CCCCCC1

42
C13H25N3O
H -4.210 0.065 -2.714
H 4.500 -1.598 2.281
H 0.888 1.135 -1.497
H 2.303 2.229 0.472
H -2.373 -0.940 1.355
H -3.395 1.499 -2.138
H -4.341 1.337 1.334
C -2.263 1.055 0.971
C 1.164 0.668 -0.549
H -1.348 1.645 -0.913
H 1.593 -1.456 1.341
C 1.539 -0.813 -0.722
C -3.556 0.440 -1.924
H -3.720 2.311 0.018
H -1.596 0.109 -2.783
N 0.066 0.910 0.381
H -4.151 -0.707 -0.190
C -2.237 -0.328 -2.009
N 4.439 -0.024 0.918
H 3.205 -3.129 0.891
H -1.947 1.935 1.533
C -4.238 0.317 -0.562
H 0.671 -1.441 -0.899
N -2.128 -0.098 1.861
C 3.450 -2.156 0.467
H 3.179 1.383 -0.809
C -1.249 0.859 -0.157
C 4.599 -1.452 1.203
H 2.216 -0.906 -1.577
H -5.304 0.515 -0.680
H -2.760 -0.012 2.645
O -1.533 -0.406 -0.784
H 5.589 -1.795 0.908
C 2.298 -1.146 0.567
H -2.430 -1.365 -2.280
H 2.735 0.451 2.009
C 2.989 0.196 0.978
H 4.741 0.140 -0.037
C 2.464 1.259 0.009
H 3.727 -2.308 -0.578
C -3.684 1.310 0.461
H 0.110 0.315 1.200

Structure: N[C@@H]1CCCCO[C@@H]1N[C@@H]1C[C@H]2CCN[C@H]2C1

42
C13H25N3O
C -2.186 0.665 1.555
H -0.853 2.461 -0.021
H -3.910 -0.350 2.054
H 0.005 3.169 1.353
C 2.496 -2.454 -2.646
H 3.147 -3.219 -3.074
C -0.600 2.322 1.034
H -5.034 1.562 1.551
C -0.867 -0.027 1.831
C 3.322 -1.616 -1.670
H 0.082 -1.318 -1.811
C -1.861 2.111 1.850
H 1.586 -3.937 -1.378
C -4.177 1.701 2.214
H 0.680 -3.592 -2.844
C 1.270 -3.134 -2.047
H 3.472 0.293 -0.742
H 2.925 0.829 -2.889
H 0.937 1.275 -0.694
H -1.610 2.157 2.915
H -0.525 -2.714 -0.935
H -2.396 0.587 0.475
O 1.062 -1.810 -0.056
H -0.718 -0.095 2.910
H 2.189 -0.506 0.873
H -3.325 3.733 2.143
C 0.155 0.968 1.199
H -4.561 1.998 3.189
H 2.189 -1.828 -3.489
N 0.640 0.515 -0.097
N 2.164 0.551 -2.283
C 0.388 -2.200 -1.241
H 0.998 1.097 1.891
C 1.639 -0.511 -0.075
H 4.264 -1.358 -2.160
H -3.391 2.924 0.575
H -0.759 -1.018 1.398
C -3.210 2.774 1.641
H 3.574 -2.213 -0.791
N -3.377 0.451 2.361
C 2.680 -0.299 -1.207
H 1.497 0.057 -2.860

Structure: N[C@@H]1CCCCO[C@@H]1N[C@H]1C[C@H]2CCN[C@@H]2C1